Conformers (calculated, gas phase, atoms numbered as in the SMILES, hydrogens last, ±0.4 kJ/mol):

CNc1ccnc(S)c1NC(=O)[C@@]12CC[C@@H]1[C@@H](B(O)O)NC[C@@H]2Cl

| conformer | shape | relative energy (kJ/mol) |
| --- | --- | --- |
| 1 | C1-N2-C3-C4 6°; N6-C7-S8-H31 10°; C7-C9-N10-C11 -132°; C9-N10-C11-O12 0°; N10-C11-C13-C14 1°; hydrogen bond N2-H···O12 1.93 Å; hydrogen bond O19-H···N21 2.12 Å | 0.00 |
| 2 | C1-N2-C3-C4 8°; N6-C7-S8-H31 8°; C7-C9-N10-C11 -128°; C9-N10-C11-O12 -5°; N10-C11-C13-C14 -159°; hydrogen bond N2-H···O12 1.96 Å | 8.80 |
| 3 | C1-N2-C3-C4 -8°; N6-C7-S8-H31 -8°; C7-C9-N10-C11 131°; C9-N10-C11-O12 4°; N10-C11-C13-C14 46°; hydrogen bond N2-H···O12 1.92 Å; hydrogen bond O19-H···O12 1.76 Å | 13.14 |
| 4 | C1-N2-C3-C4 8°; N6-C7-S8-H31 -149°; C7-C9-N10-C11 -133°; C9-N10-C11-O12 -3°; N10-C11-C13-C14 -45°; hydrogen bond N2-H···O12 1.87 Å; hydrogen bond O20-H···N21 2.23 Å | 20.04 |
| 5 | C1-N2-C3-C4 -14°; N6-C7-S8-H31 0°; C7-C9-N10-C11 81°; C9-N10-C11-O12 -160°; N10-C11-C13-C14 -176° | 29.30 |

CNc1ccnc2c(C[C@@H](Br)CN)cc3c(C(C)C)noc3c12

| conformer | shape | relative energy (kJ/mol) |
| --- | --- | --- |
| 1 | C1-N2-C3-C4 -3°; C7-C8-C9-C10 74°; C8-C9-C10-Br11 66°; C9-C10-C12-N13 -59°; C10-C12-N13-H35 -58° | 0.00 |
| 2 | C1-N2-C3-C4 -1°; C7-C8-C9-C10 71°; C8-C9-C10-Br11 62°; C9-C10-C12-N13 -57°; C10-C12-N13-H35 -69° | 0.23 |
| 3 | C1-N2-C3-C4 -2°; C7-C8-C9-C10 75°; C8-C9-C10-Br11 67°; C9-C10-C12-N13 176°; C10-C12-N13-H35 67° | 0.70 |
| 4 | C1-N2-C3-C4 -1°; C7-C8-C9-C10 -73°; C8-C9-C10-Br11 176°; C9-C10-C12-N13 178°; C10-C12-N13-H35 -60° | 1.79 |
| 5 | C1-N2-C3-C4 1°; C7-C8-C9-C10 73°; C8-C9-C10-Br11 68°; C9-C10-C12-N13 60°; C10-C12-N13-H35 60° | 4.74 |

CNc1ccncc1Cl

| conformer | shape | relative energy (kJ/mol) |
| --- | --- | --- |
| 1 | C1-N2-C3-C4 -10° | 0.00 |
| 2 | C1-N2-C3-C4 141° | 24.42 |

CNc1ccnnc1

| conformer | shape | relative energy (kJ/mol) |
| --- | --- | --- |
| 1 | C1-N2-C3-C4 13° | 0.00 |
| 2 | C1-N2-C3-C4 167° | 2.97 |